A relaxed molecule, calculated positions (nm). Atoms in the order of the SMILES, hydrogens last

# C=C(C)CN(C)/C=C\OC

{"atoms": ["C", "C", "C", "C", "N", "C", "C", "C", "O", "C", "H", "H", "H", "H", "H", "H", "H", "H", "H", "H", "H", "H", "H", "H", "H"],
 "positions": [[-0.0917, 0.231, -0.1676], [-0.0672, 0.1307, -0.083], [-0.1682, 0.0237, -0.0542], [0.0661, 0.1196, -0.0129], [0.1426, 0.0013, -0.0505], [0.1738, -0.0068, -0.1918], [0.1283, -0.1195, 0.0155], [0.069, -0.1513, 0.1316], [0.0034, -0.0626, 0.2133], [-0.0952, -0.1253, 0.293], [-0.1868, 0.24, -0.2182], [-0.0173, 0.3069, -0.1874], [-0.195, 0.0243, 0.0516], [-0.2583, 0.038, -0.1137], [-0.1273, -0.0751, -0.0753], [0.0519, 0.1174, 0.0948], [0.1264, 0.2071, -0.038], [0.0862, -0.0283, -0.2541], [0.2483, -0.0845, -0.208], [0.2157, 0.0883, -0.2244], [0.1801, -0.2013, -0.0327], [0.0777, -0.2526, 0.169], [-0.1378, -0.0487, 0.357], [-0.0508, -0.2036, 0.3549], [-0.1736, -0.1692, 0.231]]}